Bond lengths and angles of c1ccc(CO[C@H]2CC[C@@H]3CCCCC[C@@H]32)cc1, computed (gas phase, atoms numbered as in the SMILES, hydrogens last)

{"bond": "C1:C2", "length_angstrom": 1.389}
{"bond": "C2:C3", "length_angstrom": 1.393}
{"bond": "C3:C4", "length_angstrom": 1.391}
{"bond": "C4-C5", "length_angstrom": 1.508}
{"bond": "C5-O6", "length_angstrom": 1.416}
{"bond": "O6-C7", "length_angstrom": 1.417}
{"bond": "C7-C8", "length_angstrom": 1.524}
{"bond": "C8-C9", "length_angstrom": 1.523}
{"bond": "C9-C10", "length_angstrom": 1.539}
{"bond": "C10-C11", "length_angstrom": 1.523}
{"bond": "C11-C12", "length_angstrom": 1.529}
{"bond": "C12-C13", "length_angstrom": 1.524}
{"bond": "C13-C14", "length_angstrom": 1.524}
{"bond": "C14-C15", "length_angstrom": 1.527}
{"bond": "C15-C16", "length_angstrom": 1.523}
{"bond": "C4:C17", "length_angstrom": 1.396}
{"bond": "C17:C18", "length_angstrom": 1.388}
{"bond": "C18:C1", "length_angstrom": 1.393}
{"bond": "C16-C7", "length_angstrom": 1.531}
{"bond": "C16-C10", "length_angstrom": 1.557}

{"angle": "C2-C1-C18", "value_degrees": 119.7}
{"angle": "C1-C2-C3", "value_degrees": 119.9}
{"angle": "C2-C3-C4", "value_degrees": 120.6}
{"angle": "C3-C4-C5", "value_degrees": 121.1}
{"angle": "C3-C4-C17", "value_degrees": 119.1}
{"angle": "C5-C4-C17", "value_degrees": 119.8}
{"angle": "C4-C5-O6", "value_degrees": 112.9}
{"angle": "C5-O6-C7", "value_degrees": 113.4}
{"angle": "O6-C7-C8", "value_degrees": 115.5}
{"angle": "O6-C7-C16", "value_degrees": 108.8}
{"angle": "C8-C7-C16", "value_degrees": 105.2}
{"angle": "C7-C8-C9", "value_degrees": 101.1}
{"angle": "C8-C9-C10", "value_degrees": 104.5}
{"angle": "C9-C10-C11", "value_degrees": 111.9}